Distorted molecules, computed positions (Å) and forces (eV/Å, ±0.009). Atoms in the order of the SMILES, hydrogens last

C=C(C)COO

Energy above the relaxed shape: 0.502 eV

atom x y z Fx Fy Fz
C1 -0.740 0.473 1.398 1.049 -0.225 -1.218
C2 -0.314 0.369 0.118 1.971 0.956 1.331
C3 -1.181 0.358 -1.095 0.659 -2.211 0.267
C4 1.244 0.394 -0.094 -3.406 -3.273 -0.998
O5 1.602 -0.927 -0.687 0.277 1.298 0.281
O6 1.536 -1.904 0.367 3.730 1.355 0.394
H7 -0.025 0.456 2.215 -0.180 0.092 -0.127
H8 -1.764 0.587 1.616 -1.054 -0.063 0.353
H9 -2.202 0.299 -0.770 -0.563 0.198 -0.227
H10 -0.979 1.161 -1.754 0.003 1.050 -0.494
H11 -0.942 -0.567 -1.692 -0.311 0.736 0.528
H12 1.438 1.070 -0.871 0.770 1.020 -0.938
H13 1.755 0.526 0.808 0.893 0.332 1.129
H14 0.681 -2.175 0.285 -3.837 -1.266 -0.281

O=[N+]([O-])CC=C=CF

Energy above the relaxed shape: 1.552 eV

atom x y z Fx Fy Fz
O1 0.603 -1.066 -2.610 0.596 -2.289 -1.260
N2 0.943 -0.167 -1.900 3.177 2.758 -3.083
O3 2.006 0.549 -2.089 -2.542 -1.931 1.410
C4 -0.128 0.293 -1.131 -2.464 4.411 3.103
C5 0.298 0.633 0.297 -3.086 -4.381 2.184
C6 -0.125 -0.078 1.404 1.729 3.643 -5.930
C7 -0.560 -0.608 2.447 -4.048 -2.527 3.483
F8 -1.819 -0.186 3.057 2.459 -0.419 -1.005
H9 -0.942 -0.401 -1.160 0.026 -0.601 0.148
H10 -0.599 1.286 -1.586 1.456 -1.946 0.542
H11 0.998 1.309 0.550 2.412 2.527 -0.019
H12 -0.362 -1.645 2.737 0.284 0.754 0.426